# Calculated conformers (isolated molecules, atoms numbered as in the SMILES, hydrogens last, machine-learned potential, ±0.004 eV)

## C1C[C@H]2CC[C@@H](CCC3CC3)[C@H]2CCN1

| conformer | shape | ΔE (eV) |
| --- | --- | --- |
| 1 | C5-C6-C7-C8 179°; C6-C7-C8-C9 179°; C7-C8-C9-C10 84° | 0.000 |
| 2 | C5-C6-C7-C8 -69°; C6-C7-C8-C9 -178°; C7-C8-C9-C10 -154° | 0.023 |
| 3 | C5-C6-C7-C8 -67°; C6-C7-C8-C9 -64°; C7-C8-C9-C10 -149° | 0.043 |
| 4 | C5-C6-C7-C8 -172°; C6-C7-C8-C9 -76°; C7-C8-C9-C10 -148° | 0.048 |

## C1C[C@H]2CC[C@@H](CCC3CC3)[C@@H]2CCN1

| conformer | shape | ΔE (eV) |
| --- | --- | --- |
| 1 | C5-C6-C7-C8 -65°; C6-C7-C8-C9 -180°; C7-C8-C9-C10 -154° | 0.000 |
| 2 | C5-C6-C7-C8 -62°; C6-C7-C8-C9 -62°; C7-C8-C9-C10 -149° | 0.011 |
| 3 | C5-C6-C7-C8 -67°; C6-C7-C8-C9 178°; C7-C8-C9-C10 151° | 0.015 |
| 4 | C5-C6-C7-C8 -62°; C6-C7-C8-C9 -63°; C7-C8-C9-C10 -149° | 0.017 |
| 5 | C5-C6-C7-C8 -64°; C6-C7-C8-C9 -178°; C7-C8-C9-C10 -83° | 0.021 |

## CP(C)[C@H]1CC[C@H](NC(=O)[C@H]2CCC[C@H](Br)CC2)C1

| conformer | shape | ΔE (eV) |
| --- | --- | --- |
| 1 | C1-P2-C4-C5 175°; C6-C7-N8-C9 73°; C7-N8-C9-O10 0°; N8-C9-C11-C12 117° | 0.000 |
| 2 | C1-P2-C4-C5 73°; C6-C7-N8-C9 -66°; C7-N8-C9-O10 2°; N8-C9-C11-C12 112° | 0.023 |
| 3 | C1-P2-C4-C5 168°; C6-C7-N8-C9 80°; C7-N8-C9-O10 2°; N8-C9-C11-C12 104° | 0.024 |
| 4 | C1-P2-C4-C5 -77°; C6-C7-N8-C9 166°; C7-N8-C9-O10 -3°; N8-C9-C11-C12 108° | 0.040 |
| 5 | C1-P2-C4-C5 68°; C6-C7-N8-C9 166°; C7-N8-C9-O10 -4°; N8-C9-C11-C12 135° | 0.043 |